## Reaction enthalpies from bond strengths (computed, isolated molecules, 298.15 K, bond dissociation enthalpies in kJ/mol, machine-learned potential, ±2 kJ/mol)

CN(C)c1cc2cccc(S)c2[nH]1 + O → CN(C)c1cc2cccc(O)c2[nH]1 + S: ΔH 26 kJ/mol
  broken: C-S in CN(C)c1cc2cccc(S)c2[nH]1 378, O-H in O 496
  formed: C-O in CN(C)c1cc2cccc(O)c2[nH]1 468, S-H in S 380

C[Si](C)(C)CSC(=O)CC(=O)O + C → C[Si](C)(C)C + CSC(=O)CC(=O)O: ΔH 16 kJ/mol
  broken: Si-C in C[Si](C)(C)CSC(=O)CC(=O)O 368, C-H in C 438
  formed: Si-C in C[Si](C)(C)C 389, C-H in CSC(=O)CC(=O)O 401

CC[SiH3] + Br → CC([SiH3])Br + [H][H]: ΔH 55 kJ/mol
  broken: C-H in CC[SiH3] 406, Br-H in Br 365
  formed: C-Br in CC([SiH3])Br 281, H-H in [H][H] 435

O=[N+]([O-])c1c[nH]c2cc(C3CC3)ccc12 + S → Sc1c[nH]c2cc(C3CC3)ccc12 + O=[NH+][O-]: ΔH 28 kJ/mol
  broken: C-N in O=[N+]([O-])c1c[nH]c2cc(C3CC3)ccc12 341, S-H in S 380
  formed: C-S in Sc1c[nH]c2cc(C3CC3)ccc12 399, N-H in O=[NH+][O-] 294

CNC(=O)c1nnc(C=O)nc1C#N + Cl → N#Cc1nc(C=O)nnc1C(=O)NCCl + [H][H]: ΔH 68 kJ/mol
  broken: C-H in CNC(=O)c1nnc(C=O)nc1C#N 387, Cl-H in Cl 431
  formed: C-Cl in N#Cc1nc(C=O)nnc1C(=O)NCCl 315, H-H in [H][H] 435

FC(F)C1CCC(Cl)C1 + CCl → C + FC(F)C1CC(Cl)CC1Cl: ΔH -19 kJ/mol
  broken: H-C in FC(F)C1CCC(Cl)C1 410, C-Cl in CCl 350
  formed: H-C in C 438, C-Cl in FC(F)C1CC(Cl)CC1Cl 341